Bond dissociation enthalpies of CN=C=S (calculated, isolated molecules, 298.15 K, ±1.6 kJ/mol)

| bond | radicals formed | bond dissociation enthalpy (kJ/mol) |
| --- | --- | --- |
| C-H | [CH2]N=C=S + hydrogen atom ([H]) | 381.8 |
| C-N | methyl radical ([CH3]) + [N]=C=S | 305.2 |